Bond dissociation enthalpies, calculated (isolated molecules, 298.15 K, ±0.5 kcal/mol)

Nc1nc(=O)[nH]cc1C(=O)O

bond  radicals formed                                  bond dissociation enthalpy (kcal/mol)
C-C   Nc1[c]c[nH]c(=O)n1 + O=[C]O                      115.1
N-H   [NH]c1nc(=O)[nH]cc1C(=O)O + [H] (hydrogen atom)  114.2
C-H   Nc1nc(=O)[nH][c]c1C(=O)O + [H] (hydrogen atom)   112.8
C-N   [NH2] (amino radical) + O=C(O)c1[c]nc(=O)[nH]c1  112.5
O-H   Nc1nc(=O)[nH]cc1C([O])=O + [H] (hydrogen atom)   112.3
C-O   Nc1nc(=O)[nH]cc1[C]=O + [OH] (hydroxyl radical)  109.1
N-H   NC1=NC(=O)[N]C=C1C(=O)O + [H] (hydrogen atom)    107.1

Nc1nc(=O)[nH]cc1C(F)(F)F

bond  radicals formed                                    bond dissociation enthalpy (kcal/mol)
C-F   Nc1nc(=O)[nH]cc1[C](F)F + [F] (fluorine atom)      120.8
C-C   Nc1[c]c[nH]c(=O)n1 + F[C](F)F                      113.5
C-H   Nc1nc(=O)[nH][c]c1C(F)(F)F + [H] (hydrogen atom)   113.5
N-H   [NH]c1nc(=O)[nH]cc1C(F)(F)F + [H] (hydrogen atom)  112.3
C-N   [NH2] (amino radical) + O=c1n[c]c(C(F)(F)F)c[nH]1  108.9
N-H   NC1=NC(=O)[N]C=C1C(F)(F)F + [H] (hydrogen atom)    106.2

Nc1nc(=O)[nH]cc1C(F)F

bond  radicals formed                                 bond dissociation enthalpy (kcal/mol)
C-H   Nc1nc(=O)[nH][c]c1C(F)F + [H] (hydrogen atom)   111.9
C-F   Nc1nc(=O)[nH]cc1[CH]F + [F] (fluorine atom)     109.7
C-C   Nc1[c]c[nH]c(=O)n1 + F[CH]F                     109.6
C-N   [NH2] (amino radical) + O=c1n[c]c(C(F)F)c[nH]1  108.3
N-H   [NH]c1nc(=O)[nH]cc1C(F)F + [H] (hydrogen atom)  106.6
N-H   NC1=NC(=O)[N]C=C1C(F)F + [H] (hydrogen atom)    104.7
C-H   Nc1nc(=O)[nH]cc1[C](F)F + [H] (hydrogen atom)   96.0

Nc1nc(=O)[nH]cc1C1CC1

bond  radicals formed                                 bond dissociation enthalpy (kcal/mol)
C-C   Nc1[c]c[nH]c(=O)n1 + [CH]1CC1                   116.9
C-H   Nc1nc(=O)[nH][c]c1C1CC1 + [H] (hydrogen atom)   112.4
C-H   Nc1nc(=O)[nH]cc1C1[CH]C1 + [H] (hydrogen atom)  108.8
C-N   [NH2] (amino radical) + O=c1n[c]c(C2CC2)c[nH]1  108.2
N-H   [NH]c1nc(=O)[nH]cc1C1CC1 + [H] (hydrogen atom)  107.1
N-H   NC1=NC(=O)[N]C=C1C1CC1 + [H] (hydrogen atom)    100.4
C-H   Nc1nc(=O)[nH]cc1[C]1CC1 + [H] (hydrogen atom)   97.2